Bond dissociation enthalpies (calculated, isolated molecules, 298.15 K, from a machine-learned potential, ±2 kJ/mol):

C=COC(C=C)c1ccncc1:

| bond | radicals formed | bond dissociation enthalpy (kJ/mol) |
| --- | --- | --- |
| C-O | vinyl radical ([CH]=C) + C=CC([O])c1ccncc1 | 426 |
| C-O | C=C[O] + C=C[CH]c1ccncc1 | 183 |
| C-C | C=CO[CH]c1ccncc1 + vinyl radical ([CH]=C) | 360 |
| C-C | C=C[CH]OC=C + [c]1ccncc1 | 357 |
| C-H | [CH]=COC(C=C)c1ccncc1 + hydrogen atom ([H]) | 472 |
| C-H | C=[C]OC(C=C)c1ccncc1 + hydrogen atom ([H]) | 460 |
| C-H | C=CO[C](C=C)c1ccncc1 + hydrogen atom ([H]) | 323 |
| C-H | C=[C]C(OC=C)c1ccncc1 + hydrogen atom ([H]) | 459 |
| C-H | [CH]=CC(OC=C)c1ccncc1 + hydrogen atom ([H]) | 466 |
| C-H | C=COC(C=C)c1[c]cncc1 + hydrogen atom ([H]) | 474 |
| C-H | C=COC(C=C)c1c[c]ncc1 + hydrogen atom ([H]) | 449 |

CC(=O)Nc1cccc(S(=O)(=O)NCCl)c1:

| bond | radicals formed | bond dissociation enthalpy (kJ/mol) |
| --- | --- | --- |
| C-C | methyl radical ([CH3]) + O=[C]Nc1cccc(S(=O)(=O)NCCl)c1 | 371 |
| C-N | acetyl radical (C[C]=O) + [NH]c1cccc(S(=O)(=O)NCCl)c1 | 353 |
| C-N | CC([NH])=O + O=S(=O)(NCCl)c1c[c]ccc1 | 463 |
| C-S | CC(=O)Nc1c[c]ccc1 + O=[S](=O)NCCl | 361 |
| N-S | CC(=O)Nc1cccc([S](=O)=O)c1 + [NH]CCl | 310 |
| C-N | CC(=O)Nc1cccc(S([NH])(=O)=O)c1 + [CH2]Cl | 372 |
| C-Cl | [CH2]NS(=O)(=O)c1cccc(NC(C)=O)c1 + chlorine atom ([Cl]) | 337 |
| C-H | [CH2]C(=O)Nc1cccc(S(=O)(=O)NCCl)c1 + hydrogen atom ([H]) | 410 |
| N-H | CC(=O)[N]c1cccc(S(=O)(=O)NCCl)c1 + hydrogen atom ([H]) | 411 |
| C-H | CC(=O)Nc1[c]ccc(S(=O)(=O)NCCl)c1 + hydrogen atom ([H]) | 475 |
| C-H | CC(=O)Nc1c[c]cc(S(=O)(=O)NCCl)c1 + hydrogen atom ([H]) | 473 |
| C-H | CC(=O)Nc1cc[c]c(S(=O)(=O)NCCl)c1 + hydrogen atom ([H]) | 481 |
| N-H | CC(=O)Nc1cccc(S(=O)(=O)[N]CCl)c1 + hydrogen atom ([H]) | 440 |
| C-H | CC(=O)Nc1cccc(S(=O)(=O)N[CH]Cl)c1 + hydrogen atom ([H]) | 402 |
| C-H | CC(=O)Nc1[c]c(S(=O)(=O)NCCl)ccc1 + hydrogen atom ([H]) | 481 |